Enthalpies of homolysis, computed (gas phase, 298.15 K, some bonds left out, machine-learned potential, ±2 kJ/mol):

CC(=O)N=CC=CC(=O)O:

bond	radicals formed	enthalpy of homolysis (kJ/mol)
C-H	CC(=O)N=CC=[C]C(=O)O + [H]	474.8
O-H	CC(=O)N=CC=CC([O])=O + [H]	462.5
C-O	CC(=O)N=CC=C[C]=O + [OH]	457.4
C-H	CC(=O)N=C[C]=CC(=O)O + [H]	446.8
C-C	[CH]=NC(C)=O + [CH]=CC(=O)O	444.5
C-C	[CH]=CC=NC(C)=O + O=[C]O	438.2
C-H	[CH2]C(=O)N=CC=CC(=O)O + [H]	404.7
C-H	CC(=O)N=[C]C=CC(=O)O + [H]	385.4
C-N	C[C]=O + [N]=CC=CC(=O)O	325.2
C-C	[CH3] + O=[C]N=CC=CC(=O)O	257.3

CC(=O)NC=CC=NC(=O)O:

bond	radicals formed	enthalpy of homolysis (kJ/mol)
C-N	CC([NH])=O + [CH]=CC=NC(=O)O	499.0
C-C	[CH]=CNC(C)=O + [CH]=NC(=O)O	488.9
C-H	CC(=O)N[C]=CC=NC(=O)O + [H]	488.0
C-H	CC(=O)NC=[C]C=NC(=O)O + [H]	485.5
O-H	CC(=O)NC=CC=NC([O])=O + [H]	455.1
C-H	CC(=O)NC=C[C]=NC(=O)O + [H]	438.9
C-H	[CH2]C(=O)NC=CC=NC(=O)O + [H]	430.9
N-H	CC(=O)[N]C=CC=NC(=O)O + [H]	418.9
C-C	[CH3] + O=[C]NC=CC=NC(=O)O	401.1
C-O	CC(=O)NC=CC=N[C]=O + [OH]	386.8
C-N	C[C]=O + [NH]C=CC=NC(=O)O	362.9
C-N	CC(=O)NC=CC=[N] + O=[C]O	360.6

CC(=O)NC=CC=N[N+](=O)[O-]:

bond	radicals formed	enthalpy of homolysis (kJ/mol)
C-N	CC([NH])=O + [CH]=CC=N[N+](=O)[O-]	496.0
C-H	CC(=O)NC=[C]C=N[N+](=O)[O-] + [H]	486.3
C-H	CC(=O)N[C]=CC=N[N+](=O)[O-] + [H]	479.8
C-H	[CH2]C(=O)NC=CC=N[N+](=O)[O-] + [H]	427.2
N-H	CC(=O)[N]C=CC=N[N+](=O)[O-] + [H]	418.8
C-C	[CH3] + O=[C]NC=CC=N[N+](=O)[O-]	386.4
C-N	C[C]=O + [NH]C=CC=N[N+](=O)[O-]	361.0
N-N	CC(=O)NC=CC=[N] + O=[N+][O-]	167.8